# Enthalpies of isomers, computed (isolated molecules, 298.15 K)

## C12H24N2OS3 (±0.012 eV)

isomer: ΔH relative to the lowest isomer listed (eV)
CC(C)[C@@]1(CCO)SCC[C@]2(N)CCN[C@]2(S)S1: 0.061
CC(C)[C@@]1(CCO)SCC[C@@]2(N)CCN[C@@]2(S)S1: 0.061
CC(C)[C@@]1(CCO)SCC[C@@]2(N)CCN[C@]2(S)S1: 0.032
CC(C)[C@@]1(CCO)SCC[C@]2(N)CCN[C@@]2(S)S1: 0.000

## C4H7N3O2S2 (±0.02 eV)

NNc1ccsc1S(N)(=O)=O: 1.368
CSc1cc(S(N)(=O)=O)n[nH]1: 0.937
CS(=O)(=O)c1nc(CN)ns1: 0.732
NS(=O)(=O)CNc1ccsn1: 0.271
Cc1nc(N)sc1S(N)(=O)=O: 0.000

## C14H28BNO3 (±0.013 eV)

CCO[C@@H]1CCC[C@@]2(B(O)O)C[C@H](N(C)C)CC[C@H]12: 0.554
CCO[C@@H]1CCC[C@@]2(B(O)O)C[C@@H](N(C)C)CC[C@@H]12: 0.505
CCO[C@@H]1CCC[C@]2(B(O)O)C[C@@H](N(C)C)CC[C@@H]12: 0.123
CCO[C@@H]1CCC[C@@]2(B(O)O)C[C@@H](N(C)C)CC[C@H]12: 0.000

## C9H9F3O3 (±0.011 eV)

CC(=O)O/C=C/C=C\C=C\OC(F)(F)F: 0.072
CC(=O)O/C=C/C=C\C=C/OC(F)(F)F: 0.058
CC(=O)O/C=C/C=C/C=C/OC(F)(F)F: 0.021
CC(=O)O/C=C/C=C/C=C\OC(F)(F)F: 0.000

## C17H23F2NOS2 (±0.014 eV)

C#C[C@@](O)(c1ncsc1C(F)F)[C@@H]1CCC[C@H]1SCC(C)(C)C: 0.064
C#C[C@@](O)(c1ncsc1C(F)F)[C@@H]1CCC[C@@H]1SCC(C)(C)C: 0.055
C#C[C@@](O)(c1ncsc1C(F)F)[C@H]1CCC[C@H]1SCC(C)(C)C: 0.020
C#C[C@@](O)(c1ncsc1C(F)F)[C@H]1CCC[C@@H]1SCC(C)(C)C: 0.000

## C15H29FN4OSi (±0.014 eV)

CNc1cc([C@@H](F)CO)c([C@@H](CN)N(C)C)nc1[Si](C)(C)C: 0.180
CNc1cc([C@@H](F)CO)c([C@H](CN)N(C)C)nc1[Si](C)(C)C: 0.000

## C12H18 (±0.02 eV)

C#CC[C@@H]1C=CCC[C@H]1C(C)C: 0.715
C=CC[C@@H]1CCC=C[C@H]1C(=C)C: 0.116
C=CC[C@H]1C=C[C@@H](C(C)C)C=C1: 0.086
C=C(C)[C@@H]1C=CCC[C@H]1C(=C)C: 0.000

## C4H9NO2S (±0.016 eV)

COC[C@@H](N=O)SC: 3.431
C=CS(=O)(=O)CCN: 1.603
COCSC(=O)CN: 1.068
NCCC(=O)[C@@H](O)S: 0.703
COCC(=O)NCS: 0.672
CSCOC(=O)CN: 0.484
CSN[C@@H](C)C(=O)O: 0.365
CS[C@@H](CN)C(=O)O: 0.000